Computed enthalpies of homolysis (isolated molecules, 298.15 K, some bonds left out, from a machine-learned potential, ±0.5 kcal/mol)

COC1CCN(C2CC2)C1

bond	radicals formed	enthalpy of homolysis (kcal/mol)
C-O	methyl radical, [CH3] + [O]C1CCN(C2CC2)C1	83.3
C-O	methoxy radical, C[O] + [CH]1CCN(C2CC2)C1	84.8
C-N	COC1CC[N]C1 + [CH]1CC1	89.4
C-H	[CH2]OC1CCN(C2CC2)C1 + hydrogen atom, [H]	95.7
C-H	CO[C]1CCN(C2CC2)C1 + hydrogen atom, [H]	95.1
C-H	COC1[CH]CN(C2CC2)C1 + hydrogen atom, [H]	99.2
C-H	COC1C[CH]N(C2CC2)C1 + hydrogen atom, [H]	91.7
C-H	COC1CCN([C]2CC2)C1 + hydrogen atom, [H]	99.8
C-H	COC1CCN(C2[CH]C2)C1 + hydrogen atom, [H]	109.4
C-H	COC1[CH]N(C2CC2)CC1 + hydrogen atom, [H]	89.7

C=Cc1cnoc1CCO

bond	radicals formed	enthalpy of homolysis (kcal/mol)
C-C	vinyl radical, [CH]=C + OCCc1[c]cno1	125.1
C-C	C=Cc1[c]onc1 + [CH2]CO	113.3
C-C	[CH2]c1oncc1C=C + [CH2]O	73.4
C-O	[CH2]Cc1oncc1C=C + hydroxyl radical, [OH]	95.9
C-H	[CH]=Cc1cnoc1CCO + hydrogen atom, [H]	112.3
C-H	C=[C]c1cnoc1CCO + hydrogen atom, [H]	105.9
C-H	C=Cc1[c]noc1CCO + hydrogen atom, [H]	116.3
C-H	C=Cc1cnoc1[CH]CO + hydrogen atom, [H]	88.3
C-H	C=Cc1cnoc1C[CH]O + hydrogen atom, [H]	95.5
O-H	C=Cc1cnoc1CC[O] + hydrogen atom, [H]	106.3

CC(C)(C)C1CCN(Cl)C1

bond	radicals formed	enthalpy of homolysis (kcal/mol)
C-C	methyl radical, [CH3] + C[C](C)C1CCN(Cl)C1	86.7
C-C	tert-butyl radical, C[C](C)C + ClN1C[CH]CC1	83.8
Cl-N	CC(C)(C)C1CC[N]C1 + chlorine atom, [Cl]	56.2
C-H	[CH2]C(C)(C)C1CCN(Cl)C1 + hydrogen atom, [H]	102.2
C-H	CC(C)(C)[C]1CCN(Cl)C1 + hydrogen atom, [H]	95.5
C-H	CC(C)(C)C1[CH]CN(Cl)C1 + hydrogen atom, [H]	97.6